Electron affinities of radicals, calculated (gas phase, 298.15 K, from a machine-learned potential, ±2 kJ/mol)

radical	anion	electron affinity (kJ/mol)
CC(=O)[CH]NC(=O)NCCO	CC(=O)[CH-]NC(=O)NCCO	180.7
[CH2]C(=O)CNC(=O)NCCO	[CH2-]C(=O)CNC(=O)NCCO	281.3
CC(=O)C[N]C(=O)NCCO	CC(=O)C[N-]C(=O)NCCO	295.4
CC(=O)CNC(=O)[N]CCO	CC(=O)CNC(=O)[N-]CCO	299.3